## Geometry (calculated, gas phase, Å, at the energy minimum)

35
C14H12N8O
C 5.1909 -0.0187 2.1206
N -3.2588 -2.0774 -0.0226
C -2.5627 -0.9868 -0.3962
H 7.2661 0.4444 1.7132
C 6.5917 0.1573 2.5066
H -4.2390 -2.1321 -0.2244
N 4.9118 0.1887 0.8274
C 3.6438 0.0508 0.4604
H 2.3106 -0.8297 3.4178
N -0.9699 1.2334 -1.1351
C 2.6307 -0.2871 1.3614
C -3.0340 -0.0009 -1.2658
H 3.4195 0.1820 -0.5918
C -0.6075 0.2304 -0.3134
H -6.1181 1.0896 -2.0461
C 3.0322 -0.5249 2.6717
C -4.1727 0.4834 -2.1490
C -3.2107 1.7243 -2.4865
H 5.4450 -0.4494 4.3983
C -4.6282 -1.0414 -4.2884
N 4.2966 -0.3800 3.0561
H -2.8670 -2.6635 0.6912
O 6.3660 -0.3411 4.7203
H -3.6081 2.6716 -2.1252
H -4.7989 -1.6478 -5.1432
N -5.4096 0.7158 -1.4280
N 1.2918 -0.4757 1.0038
C -2.2129 1.0496 -1.5725
N 7.1471 0.0225 3.6619
N -1.3157 -0.8338 0.0744
H -2.9171 1.8099 -3.5306
H -5.2559 1.3827 -0.6818
C 0.7733 0.3646 0.1982
H 1.3007 1.2481 -0.1678
C -4.4311 -0.3588 -3.3150

Structure: C#C[C@]1(N)Cc2nc(/C=N/c3cnc(/C=N\O)nc3)nc(N)c21

31
C10H19NO
C 1.3007 1.3149 0.6561
H 0.6564 1.8296 -2.7012
H 0.9688 -1.2826 -0.6368
C -0.2208 0.1885 -1.6218
H -1.8251 -1.7620 -2.1077
C -0.7368 -2.5501 0.9246
H 1.8271 0.7398 -1.9813
C 0.0543 -0.6999 -0.4099
H 1.7382 2.8998 -0.7279
N -1.0567 -1.6252 -0.1525
C 0.8678 1.2384 -1.8096
H 0.7915 -0.5172 1.5980
C -0.8804 0.8113 1.4621
H 1.5366 1.6452 2.7867
H -1.5653 -3.2437 1.0533
H -1.3869 0.1742 2.1868
H -0.5977 -2.0235 1.8647
H 2.3386 0.9776 0.6155
H 1.2675 3.1423 1.8677
H 0.0245 2.6550 -0.4335
C 0.3421 0.1309 0.8431
H -2.1671 -3.1297 -1.0601
C 1.0099 2.0855 1.9329
H 0.1731 -3.1354 0.7151
C -1.4086 -2.3989 -1.3333
O -0.3992 1.9879 2.1206
C 0.9737 2.1337 -0.5863
H -1.6094 1.1037 0.7052
H -0.2807 -0.4248 -2.5193
H -1.1914 0.6767 -1.5001
H -0.5448 -2.9419 -1.7507

Structure: CN(C)[C@H]1CCC[C@H]2COC[C@H]21

31
C10H19NO
H -0.6658 -1.3898 0.3260
C -0.0780 -0.4917 0.5501
H 1.0475 -1.9175 -1.5185
C -1.0340 0.5790 1.1049
H -0.4119 0.2674 -3.9382
C 0.4699 -1.7368 2.5514
H -2.4068 1.5442 -1.9522
H -0.4584 1.4811 1.3317
C -0.6564 0.2802 -1.7563
H -1.4808 0.2419 2.0419
H -1.2247 -0.6522 -1.8623
H 2.2220 0.7217 1.1373
H -2.7718 1.7210 0.5259
H 2.4252 -0.8256 -1.2971
H -0.1351 -2.5531 2.1592
H 1.3061 -2.1655 3.1028
C -2.1415 0.9348 0.1083
H 0.5067 1.5257 -3.0858
C 0.4726 0.0226 -0.7644
C 0.1404 0.4946 -3.0272
H -0.1408 -1.1624 3.2635
H 2.6799 -0.3223 2.4780
C 1.8327 0.1240 1.9588
H -2.7843 0.0615 -0.0364
C -1.5879 1.3638 -1.2534
H 0.9814 0.9795 -0.5977
O 1.2471 -0.4081 -2.9341
C 1.3764 -0.8757 -1.5821
H -1.0336 2.3020 -1.1526
H 1.3213 0.7942 2.6645
N 0.9826 -0.9387 1.4542

Structure: CN(C)[C@H]1CCC[C@H]2COC[C@@H]21

23
C9H12O2
O 0.0384 -0.7801 0.5276
C 1.0755 -0.8058 -1.5623
C -0.8672 -0.1867 1.4479
H -1.5919 -0.6052 3.3915
H 1.5966 -1.6934 -1.2368
H -1.1172 -2.0289 2.4815
C 0.5336 -0.9793 3.3923
H -0.5637 0.8461 1.6463
C 0.1770 -0.1896 -0.6861
H -1.8722 -0.1762 1.0178
H 1.9647 -0.7427 -3.4999
C -0.5125 0.9534 -1.0722
H 1.2931 -1.4016 2.7382
O -1.0011 2.6008 -2.6633
H 0.7487 1.2959 -4.2141
H -1.2134 1.4560 -0.4253
C -0.8303 -1.0037 2.7187
H 0.8277 0.0427 3.6333
C -0.2948 1.4766 -2.3459
C 0.5908 0.8790 -3.2283
C 1.2719 -0.2675 -2.8200
H -0.7769 2.8626 -3.5585
H 0.5230 -1.5525 4.3177

Structure: CCCOc1cccc(O)c1

28
C12H11N3O2
C -0.6129 2.9953 -0.7956
H 3.2328 -0.9200 1.2742
C 1.3201 -2.6794 1.2706
H -3.5777 0.3216 -0.4410
C 2.8458 -0.3328 -0.7652
C -2.4603 -1.3606 0.2726
H -3.3078 -2.0278 0.3579
C -1.4664 0.7598 -0.2495
H 2.1856 0.4846 1.1124
C -0.0866 -0.9178 0.4893
H -2.6196 2.4863 -0.9866
N -0.2473 0.3598 0.0642
O 0.1614 5.0713 -1.2902
C -2.6105 -0.0721 -0.1641
C 2.4147 -0.4945 0.6919
C -1.1712 -1.8160 0.6133
H 0.4136 2.7857 -0.5498
C 1.2140 -1.3819 0.8327
N -0.8329 4.3563 -1.2545
H 2.0439 0.1111 -1.3524
C -1.6320 2.1440 -0.7091
H 3.7206 0.3116 -0.8380
C -0.9080 -3.1306 1.0729
H 2.2902 -3.0698 1.5520
N 0.2867 -3.5583 1.3945
O -1.9619 4.7046 -1.5694
H 3.0962 -1.2986 -1.2027
H -1.7302 -3.8317 1.1695

Structure: CCc1cncc2ccc(/C=C/[N+](=O)[O-])nc12